**Conformers of O=C(N[C@H]1CCNC1)N[C@]1(/C=N\O)CC[C@]23CCCS[C@H]2[C@H]3C1 (calculated, isolated molecules, atoms numbered as in the SMILES, hydrogens last, ±0.1 kcal/mol)**

conformer	shape	ΔE (kcal/mol)
1	O1-C2-N3-C4 -13°; C2-N3-C4-C5 166°; O1-C2-N9-C10 -13°; C2-N9-C10-C11 -48°; N9-C10-C11-N12 -51°	0.00
2	O1-C2-N3-C4 -14°; C2-N3-C4-C5 163°; O1-C2-N9-C10 -13°; C2-N9-C10-C11 -54°; N9-C10-C11-N12 -52°	0.71
3	O1-C2-N3-C4 -4°; C2-N3-C4-C5 74°; O1-C2-N9-C10 -161°; C2-N9-C10-C11 -72°; N9-C10-C11-N12 178°	1.14
4	O1-C2-N3-C4 11°; C2-N3-C4-C5 71°; O1-C2-N9-C10 10°; C2-N9-C10-C11 -178°; N9-C10-C11-N12 -52°; hydrogen bond N9-H···O13 2.02 Å	2.00
5	O1-C2-N3-C4 167°; C2-N3-C4-C5 -178°; O1-C2-N9-C10 12°; C2-N9-C10-C11 -179°; N9-C10-C11-N12 -51°; hydrogen bond N9-H···O13 2.01 Å	2.00